Calculated bonds broken and formed (gas phase, 298.15 K, bond dissociation enthalpies in kcal/mol, machine-learned potential, ±0.5 kcal/mol):

CC(=N)c1cccs1 + N -> CC(=N)N + c1ccsc1: ΔH 1.7 kcal/mol
  broken: C-C in CC(=N)c1cccs1 108.9, N-H in N 107.2
  formed: C-N in CC(=N)N 96.5, C-H in c1ccsc1 117.9

CC(=O)CCC=N + [H][H] -> CC=O + CCC=N: ΔH -0.5 kcal/mol
  broken: C-C in CC(=O)CCC=N 86.1, H-H in [H][H] 104.1
  formed: C-H in CC=O 89.1, C-H in CCC=N 101.6